Conformers (calculated, gas phase, atoms numbered as in the SMILES, hydrogens last, machine-learned potential, ±0.4 kJ/mol)

**C[S@@](=O)[C@@H]1CC[C@H](F)C1**

conformer,shape,energy above the lowest (kJ/mol)
1,C1-S2-C4-C5 -172°,0.00
2,C1-S2-C4-C5 68°,1.56
3,C1-S2-C4-C5 -176°,6.18
4,C1-S2-C4-C5 57°,9.73

**C[S@@](=O)[C@H]1CC[C@H](F)C1**

conformer,shape,energy above the lowest (kJ/mol)
1,C1-S2-C4-C5 178°,0.00
2,C1-S2-C4-C5 74°,7.35
3,C1-S2-C4-C5 174°,10.16
4,C1-S2-C4-C5 -54°,12.23
5,C1-S2-C4-C5 71°,13.34

**C[S@@](=O)[C@@H]1CC[C@H](O)C1**

conformer,shape,energy above the lowest (kJ/mol)
1,C1-S2-C4-C5 -61°; C6-C7-O8-H19 -76°; hydrogen bond O8-H···O3 1.89 Å,0.00
2,C1-S2-C4-C5 -174°; C6-C7-O8-H19 62°,20.32
3,C1-S2-C4-C5 -174°; C6-C7-O8-H19 174°,21.71
4,C1-S2-C4-C5 -70°; C6-C7-O8-H19 64°,22.00

**C[S@@](=O)[C@@H]1CC[C@@H](Oc2ccccc2)C1**

conformer,shape,energy above the lowest (kJ/mol)
1,C1-S2-C4-C5 -66°; C6-C7-O8-C9 -76°; C7-O8-C9-C10 177°,0.00
2,C1-S2-C4-C5 -66°; C6-C7-O8-C9 -173°; C7-O8-C9-C10 4°,0.03
3,C1-S2-C4-C5 -63°; C6-C7-O8-C9 -170°; C7-O8-C9-C10 6°,2.77
4,C1-S2-C4-C5 -174°; C6-C7-O8-C9 -74°; C7-O8-C9-C10 171°,3.33

**C[S@@](=O)[C@@H]1CC[C@H](Oc2ccccc2)C1**

conformer,shape,energy above the lowest (kJ/mol)
1,C1-S2-C4-C5 69°; C6-C7-O8-C9 173°; C7-O8-C9-C10 -2°,0.00
2,C1-S2-C4-C5 -170°; C6-C7-O8-C9 175°; C7-O8-C9-C10 -6°,1.13
3,C1-S2-C4-C5 -174°; C6-C7-O8-C9 170°; C7-O8-C9-C10 177°,2.97
4,C1-S2-C4-C5 -175°; C6-C7-O8-C9 79°; C7-O8-C9-C10 0°,3.15
5,C1-S2-C4-C5 66°; C6-C7-O8-C9 76°; C7-O8-C9-C10 -177°,3.65

**C[S@@](=O)[C@H]1CC[C@@H](Oc2ccccc2)C1**

conformer,shape,energy above the lowest (kJ/mol)
1,C1-S2-C4-C5 70°; C6-C7-O8-C9 -75°; C7-O8-C9-C10 174°,0.00
2,C1-S2-C4-C5 178°; C6-C7-O8-C9 -175°; C7-O8-C9-C10 -176°,1.39
3,C1-S2-C4-C5 -179°; C6-C7-O8-C9 -170°; C7-O8-C9-C10 3°,2.49
4,C1-S2-C4-C5 -178°; C6-C7-O8-C9 -79°; C7-O8-C9-C10 0°,2.60
5,C1-S2-C4-C5 179°; C6-C7-O8-C9 -76°; C7-O8-C9-C10 177°,2.87